**Deprotonation enthalpies (computed, isolated molecules, 298.15 K, machine-learned potential, ±0.02 eV)**

CC(C)CC(=O)OCC(N)=O

ion formed: atom; deprotonation enthalpy (eV)
- CC(C)CC(=O)OCC([NH-])=O: N; 15.442
- CC(C)[CH-]C(=O)OCC(N)=O: C; 15.503
- CC(C)CC(=O)O[CH-]C(N)=O: C; 16.008

CC(C)CC(=O)OCC=O

- CC(C)CC(=O)O[CH-]C=O: C; 15.470
- CC(C)[CH-]C(=O)OCC=O: C; 15.637

CC(C)CC(=O)OCF

- CC(C)[CH-]C(=O)OCF: C; 15.681

CC(C)CC(=O)OCN

- CC(C)[CH-]C(=O)OCN: C; 16.041

CC(C)CC(=O)OCS

- CC(C)CC(=O)OC[S-]: S; 15.002
- CC(C)[CH-]C(=O)OCS: C; 15.742

CC(C)CC(=O)OCS(C)(=O)=O

- CC(C)[CH-]C(=O)OCS(C)(=O)=O: C; 15.252
- [CH2-]S(=O)(=O)COC(=O)CC(C)C: C; 15.622
- CC(C)CC(=O)O[CH-]S(C)(=O)=O: C; 15.721

CC(C)CC(=O)OC[N+](=O)[O-]

- CC(C)CC(=O)O[CH-][N+](=O)[O-]: C; 15.175
- CC(C)[CH-]C(=O)OC[N+](=O)[O-]: C; 15.403

CC(C)CC(=O)OCc1ccccc1

- CC(C)[CH-]C(=O)OCc1ccccc1: C; 15.902